Isomers, computed (gas phase, 298.15 K)

C12H11BrN2O3S (±0.8 kcal/mol)

isomer	relative enthalpy (kcal/mol)
CCOc1cc(C(=O)Oc2ccnc(S)c2)c(Br)[nH]1	0.0
O=S(=O)(Nc1ccc(NO)cc1Br)c1ccccc1	28.1

C5H6S3 (±0.4 kcal/mol)

isomer	relative enthalpy (kcal/mol)
CSc1cscc1S	0.0
CSc1ccc(S)s1	2.2